**Bond dissociation enthalpies, calculated (isolated molecules, 298.15 K, machine-learned potential, ±0.02 eV)**

C=Cc1ncccc1F:

| bond | radicals formed | bond dissociation enthalpy (eV) |
| --- | --- | --- |
| C-F | C=Cc1[c]cccn1 + [F] | 5.417 |
| C-H | C=Cc1ncc[c]c1F + [H] | 4.975 |
| C-H | C=Cc1nc[c]cc1F + [H] | 4.924 |
| C-C | [CH]=C + Fc1[c]nccc1 | 4.907 |
| C-H | [CH]=Cc1ncccc1F + [H] | 4.873 |
| C-H | C=Cc1n[c]ccc1F + [H] | 4.677 |
| C-H | C=[C]c1ncccc1F + [H] | 4.619 |

O=C(C=CC[N+](=O)[O-])CC1CC1:

| bond | radicals formed | bond dissociation enthalpy (eV) |
| --- | --- | --- |
| C-H | O=C(C=[C]C[N+](=O)[O-])CC1CC1 + [H] | 4.775 |
| C-H | O=C(C=CC[N+](=O)[O-])CC1[CH]C1 + [H] | 4.721 |
| C-H | O=C([C]=CC[N+](=O)[O-])CC1CC1 + [H] | 4.716 |
| C-H | O=C(C=CC[N+](=O)[O-])C[C]1CC1 + [H] | 4.637 |
| C-C | [CH]=CC(=O)CC1CC1 + [CH2][N+](=O)[O-] | 4.327 |
| C-C | O=[C]CC1CC1 + [CH]=CC[N+](=O)[O-] | 4.161 |
| C-C | [CH2]C(=O)C=CC[N+](=O)[O-] + [CH]1CC1 | 4.003 |
| C-H | O=C([CH]C1CC1)C=CC[N+](=O)[O-] + [H] | 3.783 |
| C-H | O=C(C=C[CH][N+](=O)[O-])CC1CC1 + [H] | 3.598 |
| C-C | O=[C]C=CC[N+](=O)[O-] + [CH2]C1CC1 | 3.553 |
| C-N | [CH2]C=CC(=O)CC1CC1 + O=[N+][O-] | 1.828 |

C#Cc1nc(C=O)cs1:

| bond | radicals formed | bond dissociation enthalpy (eV) |
| --- | --- | --- |
| C-C | [C]#C + O=Cc1cs[c]n1 | 5.943 |
| C-H | [C]#Cc1nc(C=O)cs1 + [H] | 5.719 |
| C-H | C#Cc1nc(C=O)[c]s1 + [H] | 5.200 |
| C-C | C#Cc1n[c]cs1 + [CH]=O | 4.350 |
| C-H | C#Cc1nc([C]=O)cs1 + [H] | 4.020 |

NCC1NC1Cc1ccccc1:

| bond | radicals formed | bond dissociation enthalpy (eV) |
| --- | --- | --- |
| C-H | NCC1NC1Cc1cc[c]cc1 + [H] | 4.897 |
| C-H | NCC1NC1Cc1[c]cccc1 + [H] | 4.883 |
| C-H | NCC1NC1Cc1c[c]ccc1 + [H] | 4.881 |
| C-H | NC[C]1NC1Cc1ccccc1 + [H] | 4.501 |
| C-H | NCC1N[C]1Cc1ccccc1 + [H] | 4.487 |
| C-C | [CH2]C1NC1CN + [c]1ccccc1 | 4.330 |
| N-H | [NH]CC1NC1Cc1ccccc1 + [H] | 4.320 |
| N-H | NCC1[N]C1Cc1ccccc1 + [H] | 4.150 |
| C-C | [CH2]N + [CH]1NC1Cc1ccccc1 | 3.888 |
| C-H | N[CH]C1NC1Cc1ccccc1 + [H] | 3.867 |
| C-H | NCC1NC1[CH]c1ccccc1 + [H] | 3.810 |
| C-C | NCC1[CH]N1 + [CH2]c1ccccc1 | 3.655 |
| C-N | [NH2] + [CH2]C1NC1Cc1ccccc1 | 3.597 |

CS(=O)(=O)c1cccc(C=CCO)c1:

| bond | radicals formed | bond dissociation enthalpy (eV) |
| --- | --- | --- |
| C-C | CS(=O)(=O)c1c[c]ccc1 + [CH]=CCO | 5.083 |
| C-H | CS(=O)(=O)c1[c]ccc(C=CCO)c1 + [H] | 4.978 |
| C-H | CS(=O)(=O)c1[c]c(C=CCO)ccc1 + [H] | 4.938 |
| C-H | CS(=O)(=O)c1c[c]cc(C=CCO)c1 + [H] | 4.906 |
| C-H | CS(=O)(=O)c1cc[c]c(C=CCO)c1 + [H] | 4.877 |
| C-H | CS(=O)(=O)c1cccc(C=[C]CO)c1 + [H] | 4.744 |
| O-H | CS(=O)(=O)c1cccc(C=CC[O])c1 + [H] | 4.555 |
| C-H | [CH2]S(=O)(=O)c1cccc(C=CCO)c1 + [H] | 4.523 |
| C-H | CS(=O)(=O)c1cccc([C]=CCO)c1 + [H] | 4.522 |
| C-C | [CH]=Cc1cccc(S(C)(=O)=O)c1 + [CH2]O | 4.237 |
| C-S | C[S](=O)=O + OCC=Cc1c[c]ccc1 | 3.593 |
| C-H | CS(=O)(=O)c1cccc(C=C[CH]O)c1 + [H] | 3.274 |
| C-O | [CH2]C=Cc1cccc(S(C)(=O)=O)c1 + [OH] | 3.237 |
| C-S | [CH3] + O=[S](=O)c1cccc(C=CCO)c1 | 3.114 |

CC(C)(C)c1ccc2ccc(S)nc2c1:

| bond | radicals formed | bond dissociation enthalpy (eV) |
| --- | --- | --- |
| C-H | CC(C)(C)c1[c]c2nc(S)ccc2cc1 + [H] | 4.929 |
| C-H | CC(C)(C)c1ccc2c[c]c(S)nc2c1 + [H] | 4.927 |
| C-H | CC(C)(C)c1c[c]c2ccc(S)nc2c1 + [H] | 4.884 |
| C-H | CC(C)(C)c1ccc2[c]cc(S)nc2c1 + [H] | 4.880 |
| C-H | CC(C)(C)c1[c]cc2ccc(S)nc2c1 + [H] | 4.846 |
| C-H | [CH2]C(C)(C)c1ccc2ccc(S)nc2c1 + [H] | 4.425 |
| C-C | C[C](C)C + Sc1ccc2cc[c]cc2n1 | 4.300 |
| S-H | CC(C)(C)c1ccc2ccc([S])nc2c1 + [H] | 3.755 |
| C-S | CC(C)(C)c1ccc2cc[c]nc2c1 + [SH] | 3.669 |
| C-C | [CH3] + C[C](C)c1ccc2ccc(S)nc2c1 | 3.270 |

COC(=O)c1cccc(C(=O)OCSC)c1:

| bond | radicals formed | bond dissociation enthalpy (eV) |
| --- | --- | --- |
| C-H | COC(=O)c1[c]c(C(=O)OCSC)ccc1 + [H] | 5.002 |
| C-H | COC(=O)c1cc[c]c(C(=O)OCSC)c1 + [H] | 4.955 |
| C-H | COC(=O)c1[c]ccc(C(=O)OCSC)c1 + [H] | 4.937 |
| C-H | COC(=O)c1c[c]cc(C(=O)OCSC)c1 + [H] | 4.913 |
| C-C | CO[C]=O + CSCOC(=O)c1c[c]ccc1 | 4.675 |
| C-C | COC(=O)c1c[c]ccc1 + CSCO[C]=O | 4.669 |
| C-O | C[O] + CSCOC(=O)c1cccc([C]=O)c1 | 4.378 |
| C-H | [CH2]OC(=O)c1cccc(C(=O)OCSC)c1 + [H] | 4.307 |
| C-O | COC(=O)c1cccc([C]=O)c1 + CSC[O] | 4.248 |
| C-H | [CH2]SCOC(=O)c1cccc(C(=O)OC)c1 + [H] | 4.120 |
| C-H | COC(=O)c1cccc(C(=O)O[CH]SC)c1 + [H] | 4.089 |
| C-O | [CH3] + CSCOC(=O)c1cccc(C([O])=O)c1 | 3.817 |
| C-O | COC(=O)c1cccc(C([O])=O)c1 + [CH2]SC | 3.534 |
| C-S | COC(=O)c1cccc(C(=O)OC[S])c1 + [CH3] | 3.202 |
| C-S | [CH2]OC(=O)c1cccc(C(=O)OC)c1 + C[S] | 3.125 |

OC(C=CCCl)C1CCC1:

| bond | radicals formed | bond dissociation enthalpy (eV) |
| --- | --- | --- |
| C-H | OC([C]=CCCl)C1CCC1 + [H] | 4.772 |
| C-H | OC(C=[C]CCl)C1CCC1 + [H] | 4.735 |
| O-H | [O]C(C=CCCl)C1CCC1 + [H] | 4.589 |
| C-H | OC(C=CCCl)C1[CH]CC1 + [H] | 4.369 |
| C-C | [CH]=CC(O)C1CCC1 + [CH2]Cl | 4.334 |
| C-H | OC(C=CCCl)[C]1CCC1 + [H] | 4.331 |
| C-H | OC(C=CCCl)C1C[CH]C1 + [H] | 4.329 |
| C-C | O[CH]C1CCC1 + [CH]=CCCl | 4.242 |
| C-H | OC(C=C[CH]Cl)C1CCC1 + [H] | 3.645 |
| C-O | [OH] + ClCC=C[CH]C1CCC1 | 3.461 |
| C-H | O[C](C=CCCl)C1CCC1 + [H] | 3.371 |
| C-C | O[CH]C=CCCl + [CH]1CCC1 | 3.132 |
| C-Cl | [CH2]C=CC(O)C1CCC1 + [Cl] | 3.016 |